**Conformers of CC(=O)Nc1c[nH]c2cc(O)ccc12, computed (isolated molecules, atoms numbered as in the SMILES, hydrogens last, ±0.4 kJ/mol)**

conformer,shape,relative energy (kJ/mol)
1,C1-C2-N4-C5 -178°; C2-N4-C5-C6 -1°; C9-C10-O11-H22 180°,0.00
2,C1-C2-N4-C5 8°; C2-N4-C5-C6 -106°; C9-C10-O11-H22 -180°,7.21
3,C1-C2-N4-C5 -179°; C2-N4-C5-C6 133°; C9-C10-O11-H22 -179°,11.82
4,C1-C2-N4-C5 -180°; C2-N4-C5-C6 131°; C9-C10-O11-H22 -1°,13.82
5,C1-C2-N4-C5 1°; C2-N4-C5-C6 -1°; C9-C10-O11-H22 -180°,16.22